**Calculated conformers (gas phase, atoms numbered as in the SMILES, hydrogens last, from a machine-learned potential, ±0.1 kcal/mol)**

NC[C@@H]1C[N@@]1B(O)O:

conformer: shape, energy above the lowest (kcal/mol)
1: H9-N1-C2-C3 63°; N1-C2-C3-C4 144°; C4-N5-B6-O7 -56°; N5-B6-O7-H16 0°; N5-B6-O8-H17 174°, 0.00
2: H9-N1-C2-C3 176°; N1-C2-C3-C4 30°; C4-N5-B6-O7 126°; N5-B6-O7-H16 175°; N5-B6-O8-H17 0°, 0.01
3: H9-N1-C2-C3 63°; N1-C2-C3-C4 143°; C4-N5-B6-O7 135°; N5-B6-O7-H16 176°; N5-B6-O8-H17 -174°, 3.00
4: H9-N1-C2-C3 173°; N1-C2-C3-C4 30°; C4-N5-B6-O7 133°; N5-B6-O7-H16 175°; N5-B6-O8-H17 -175°, 3.30
5: H9-N1-C2-C3 -63°; N1-C2-C3-C4 -88°; C4-N5-B6-O7 134°; N5-B6-O7-H16 174°; N5-B6-O8-H17 -175°, 3.93

NC[C@@H]1C[N@]1B(O)O:

1: H9-N1-C2-C3 179°; N1-C2-C3-C4 144°; C4-N5-B6-O7 58°; N5-B6-O7-H16 177°; N5-B6-O8-H17 14°; hydrogen bond O8-H···N1 1.92 Å, 0.00
2: H9-N1-C2-C3 -56°; N1-C2-C3-C4 150°; C4-N5-B6-O7 51°; N5-B6-O7-H16 -1°; N5-B6-O8-H17 -174°; hydrogen bond N1-H···O8 2.25 Å, 3.19
3: H9-N1-C2-C3 -54°; N1-C2-C3-C4 150°; C4-N5-B6-O7 -138°; N5-B6-O7-H16 -175°; N5-B6-O8-H17 174°; hydrogen bond N1-H···O7 2.27 Å, 6.26

NC[C@@H]1C[N@]1C(F)F:

1: H9-N1-C2-C3 64°; N1-C2-C3-C4 140°; C4-N5-C6-F7 -19°, 0.00
2: H9-N1-C2-C3 167°; N1-C2-C3-C4 9°; C4-N5-C6-F7 96°, 0.75
3: H9-N1-C2-C3 -56°; N1-C2-C3-C4 152°; C4-N5-C6-F7 92°, 0.99
4: H9-N1-C2-C3 166°; N1-C2-C3-C4 150°; C4-N5-C6-F7 -29°, 1.16
5: H9-N1-C2-C3 71°; N1-C2-C3-C4 -95°; C4-N5-C6-F7 -20°, 1.33

NC[C@@H]1C[N@@]1C1CC1:

1: H9-N1-C2-C3 180°; N1-C2-C3-C4 147°; C4-N5-C6-C7 -180°, 0.00
2: H9-N1-C2-C3 -53°; N1-C2-C3-C4 141°; C4-N5-C6-C7 178°, 0.13
3: H9-N1-C2-C3 57°; N1-C2-C3-C4 29°; C4-N5-C6-C7 178°, 0.14
4: H9-N1-C2-C3 65°; N1-C2-C3-C4 -90°; C4-N5-C6-C7 -179°, 0.98
5: H9-N1-C2-C3 -61°; N1-C2-C3-C4 -87°; C4-N5-C6-C7 -179°, 1.01

NC[C@@H]1C[N@]1C1CC1:

1: H9-N1-C2-C3 -54°; N1-C2-C3-C4 145°; C4-N5-C6-C7 116°, 0.00
2: H9-N1-C2-C3 -61°; N1-C2-C3-C4 -94°; C4-N5-C6-C7 120°, 1.22
3: H9-N1-C2-C3 175°; N1-C2-C3-C4 152°; C4-N5-C6-C7 -175°, 1.94
4: H9-N1-C2-C3 -178°; N1-C2-C3-C4 -94°; C4-N5-C6-C7 118°, 2.06
5: H9-N1-C2-C3 65°; N1-C2-C3-C4 -6°; C4-N5-C6-C7 -173°, 2.99

NC[C@@H]1C[N@@]1C1CCC1:

1: H10-N1-C2-C3 179°; N1-C2-C3-C4 146°; C4-N5-C6-C7 162°, 0.00
2: H10-N1-C2-C3 -53°; N1-C2-C3-C4 142°; C4-N5-C6-C7 -95°, 0.22
3: H10-N1-C2-C3 174°; N1-C2-C3-C4 30°; C4-N5-C6-C7 163°, 0.31
4: H10-N1-C2-C3 -55°; N1-C2-C3-C4 142°; C4-N5-C6-C7 165°, 0.96
5: H10-N1-C2-C3 -176°; N1-C2-C3-C4 -90°; C4-N5-C6-C7 -94°, 1.18